# Reaction thermochemistry (calculated, isolated molecules, 298.15 K, machine-learned potential, ±2 kJ/mol)

reaction,type,reaction enthalpy (kJ/mol),ΔG (kJ/mol)
CNC(=O)OCBr + N ⇌ CNC(=O)OCN + Br,exchange of bromine for amino,-19.1,-14.0
CNC(=O)OCBr + Cl ⇌ CNC(=O)OCCl + Br,exchange of bromine for chlorine,2.7,3.8
CNC(=O)OCBr + O ⇌ CNC(=O)O + OCBr,hydrolysis of the C(=O)-O bond,-5.9,-10.3
CNC(=O)OCBr + ClCl ⇌ O=C(NCCl)OCBr + Cl,chlorination of a saturated carbon,-132.7,-125.3
CNC(=O)OCC(=O)OC + ClCl ⇌ COC(=O)COC(=O)NCCl + Cl,chlorination of a saturated carbon,-124.9,-119.1
CNC(=O)OCC(=O)OC + C ⇌ CNC(=O)OC + COC(C)=O,exchange of groups with methane,9.1,-4.8
CNC(=O)OCC(=O)OC + ClCl ⇌ CNC(=O)OC(Cl)C(=O)OC + Cl,chlorination of a saturated carbon,-106.0,-104.0
CNC(=O)OCC(=O)OC + O ⇌ CNC(=O)OCC(=O)O + CO,hydrolysis of the C(=O)-O bond,22.1,15.6
CNC(=O)OCC(C)(C)C + O ⇌ CC(C)(C)COC(=O)O + CN,hydrolysis of the C(=O)-N bond,35.2,33.1
CNC(=O)OCC(C)(C)C + ClCl ⇌ CNC(=O)OCC(C)(C)CCl + Cl,chlorination of a saturated carbon,-121.4,-118.0
CNC(=O)OCC(C)(C)C + ClCl ⇌ CNC(=O)OC(Cl)C(C)(C)C + Cl,chlorination of a saturated carbon,-131.3,-128.5
CNC(=O)OCC(C)(C)C + C ⇌ CC(C)C + CCOC(=O)NC,exchange of groups with methane,21.3,12.9
CNC(=O)OCC(F)(F)F + ClCl ⇌ CNC(=O)OC(Cl)C(F)(F)F + Cl,chlorination of a saturated carbon,-110.7,-107.6
CNC(=O)OCC(F)(F)F + O ⇌ CNC(=O)O + OCC(F)(F)F,hydrolysis of the C(=O)-O bond,6.7,0.9
CNC(=O)OCC(F)(F)F + C ⇌ CC(F)(F)F + CNC(=O)OC,exchange of groups with methane,-2.4,-9.3
CNC(=O)OCC(F)(F)F + C ⇌ CCOC(=O)NC + FC(F)F,exchange of groups with methane,19.8,12.9
CNC(=O)OCC1CC1 + [H][H] ⇌ CCCCOC(=O)NC,opening of the three-membered ring with hydrogen,-149.9,-119.0
CNC(=O)OCC1CC1 + ClCl ⇌ O=C(NCCl)OCC1CC1 + Cl,chlorination of a saturated carbon,-127.3,-121.0
CNC(=O)OCC1CC1 + ClCl ⇌ CNC(=O)OC(Cl)C1CC1 + Cl,chlorination of a saturated carbon,-130.6,-128.7
CNC(=O)OCC1CC1 + [H][H] ⇌ CNC(=O)OCC(C)C,opening of the three-membered ring with hydrogen,-158.2,-126.0
CNC(=O)OCC=O + [H][H] ⇌ CNC(=O)OCCO,hydrogenation of the C=O bond,-86.7,-49.6
CNC(=O)OCC=O + C#N ⇌ CNC(=O)OCC(O)C#N,addition of hydrogen cyanide to the carbonyl group,-70.0,-21.0
CNC(=O)OCC=O + CO ⇌ CNC(=O)OCC(O)OC,addition of methanol to the carbonyl group,-63.2,-8.6
CNC(=O)OCC=O + O ⇌ CN + O=CCOC(=O)O,hydrolysis of the C(=O)-N bond,40.9,40.0
CNC(=O)OCF + O ⇌ CN + O=C(O)OCF,hydrolysis of the C(=O)-N bond,42.4,41.7
CNC(=O)OCF + O ⇌ CNC(=O)O + OCF,hydrolysis of the C(=O)-O bond,1.0,-3.7
CNC(=O)OCF + ClCl ⇌ O=C(NCCl)OCF + Cl,chlorination of a saturated carbon,-123.1,-117.8
CNC(=O)OCF + ClCl ⇌ CNC(=O)OC(F)Cl + Cl,chlorination of a saturated carbon,-120.8,-118.6
CNC(=O)OCN + ClCl ⇌ CNC(=O)OC(N)Cl + Cl,chlorination of a saturated carbon,-127.4,-127.2
CNC(=O)OCN + ClCl ⇌ NCOC(=O)NCCl + Cl,chlorination of a saturated carbon,-127.2,-121.9
CNC(=O)OCN + O ⇌ CN + NCOC(=O)O,hydrolysis of the C(=O)-N bond,37.4,34.2
CNC(=O)OCN + O ⇌ CNC(=O)O + NCO,hydrolysis of the C(=O)-O bond,15.9,9.1
CNC(=O)OCN(C)C + ClCl ⇌ CN(C)COC(=O)NCCl + Cl,chlorination of a saturated carbon,-124.8,-118.7
CNC(=O)OCN(C)C + ClCl ⇌ CNC(=O)OC(Cl)N(C)C + Cl,chlorination of a saturated carbon,-134.6,-131.8
CNC(=O)OCN(C)C + O ⇌ CN + CN(C)COC(=O)O,hydrolysis of the C(=O)-N bond,37.2,35.9
CNC(=O)OCN(C)C + O ⇌ CN(C)CO + CNC(=O)O,hydrolysis of the C(=O)-O bond,16.6,11.5
CNC(=O)OCOC + O ⇌ CNC(=O)O + COCO,hydrolysis of the C(=O)-O bond,-0.3,-4.6
CNC(=O)OCOC + ClCl ⇌ CNC(=O)OCOCCl + Cl,chlorination of a saturated carbon,-135.9,-128.8
CNC(=O)OCOC + ClCl ⇌ COCOC(=O)NCCl + Cl,chlorination of a saturated carbon,-131.4,-123.9
CNC(=O)OCOC + O ⇌ CN + COCOC(=O)O,hydrolysis of the C(=O)-N bond,33.9,33.2
CNC(=O)OCS + O ⇌ CNC(=O)O + OCS,hydrolysis of the C(=O)-O bond,12.7,6.3
CNC(=O)OCS + ClCl ⇌ CNC(=O)OC(S)Cl + Cl,chlorination of a saturated carbon,-107.3,-105.6
CNC(=O)OCS + O ⇌ CN + O=C(O)OCS,hydrolysis of the C(=O)-N bond,40.2,39.7
CNC(=O)OCS + ClCl ⇌ O=C(NCCl)OCS + Cl,chlorination of a saturated carbon,-124.6,-118.8
CNC(=O)OCSC + OO ⇌ CNC(=O)OCS(C)=O + O,oxidation of the sulfur atom with hydrogen peroxide,-209.5,-202.0
CNC(=O)OCSC + O ⇌ CNC(=O)O + CSCO,hydrolysis of the C(=O)-O bond,3.1,-1.9
CNC(=O)OCSC + ClCl ⇌ CNC(=O)OCSCCl + Cl,chlorination of a saturated carbon,-119.7,-115.0
CNC(=O)OCSC + O ⇌ CN + CSCOC(=O)O,hydrolysis of the C(=O)-N bond,38.1,37.1